## Bond dissociation enthalpies of O=[N+]([O-])c1ccc(N=CC=CCCl)cc1, computed (gas phase, 298.15 K, some bonds left out, ±0.6 kcal/mol)

bond	radicals formed	bond dissociation enthalpy (kcal/mol)
C-H	O=[N+]([O-])c1[c]cc(N=CC=CCCl)cc1 + [H] (hydrogen atom)	115.3
C-H	O=[N+]([O-])c1c[c]c(N=CC=CCCl)cc1 + [H] (hydrogen atom)	113.6
C-H	O=[N+]([O-])c1ccc(N=CC=[C]CCl)cc1 + [H] (hydrogen atom)	110.1
C-C	[CH]=Nc1ccc([N+](=O)[O-])cc1 + [CH]=CCCl	107.0
C-H	O=[N+]([O-])c1ccc(N=C[C]=CCCl)cc1 + [H] (hydrogen atom)	105.9
C-C	[CH]=CC=Nc1ccc([N+](=O)[O-])cc1 + [CH2]Cl	100.8
C-H	O=[N+]([O-])c1ccc(N=[C]C=CCCl)cc1 + [H] (hydrogen atom)	98.7
C-N	O=[N+]([O-])c1cc[c]cc1 + [N]=CC=CCCl	93.9
C-H	O=[N+]([O-])c1ccc(N=CC=C[CH]Cl)cc1 + [H] (hydrogen atom)	79.3
C-Cl	[CH2]C=CC=Nc1ccc([N+](=O)[O-])cc1 + [Cl] (chlorine atom)	63.8